Enthalpies of isomers of C19H22BrN2OP, computed (gas phase, 298.15 K, from a machine-learned potential, ±0.015 eV)

isomer: ΔH relative to the lowest isomer listed (eV)
- CP(C)N(c1cccnc1)[C@H](Br)c1ccc2c(c1)CC[C@@H](C=O)C2: 0.000
- CP(C)N(c1cccnc1)[C@H](Br)c1ccc2c(c1)CC[C@H](C=O)C2: 0.002